Tautomeric equilibria (computed, gas phase, 298.15 K, ±1.7 kJ/mol)

tautomer A: tautomer B | ΔH (A to B) (kJ/mol) | ΔG (A to B) (kJ/mol)
C#CCC(=O)OC(C)C: C#CC=C(O)OC(C)C | 72 | 74
C=CCC(=O)OC(C)C: C=CC=C(O)OC(C)C | 91 | 92
CC(C)OC(=O)CC=O: CC(C)OC(=O)C=CO | -15 | -9
CC(C)OC(=O)CCO: CC(C)OC(O)=CCO | 112 | 111
CC(C)OC(=O)CCl: CC(C)OC(O)=CCl | 95 | 96
CC(C)OC(=O)CS: CC(C)OC(O)C=S | 119 | 120
CC(C)OC(=O)CS: CC(C)OC(O)=CS | 87 | 90